# Bonds broken and formed, calculated (isolated molecules, 298.15 K, bond dissociation enthalpies in kJ/mol, ±3 kJ/mol)

CN(C)c1cccc(CCC#N)c1 + chlorine (ClCl) -> N#CCCCl + CN(C)c1cccc(Cl)c1; broken C-C in CN(C)c1cccc(CCC#N)c1 436.9, Cl-Cl in chlorine (ClCl) 242.0; formed C-Cl in N#CCCCl 351.6, C-Cl in CN(C)c1cccc(Cl)c1 406.2; ΔH 678.9 - 757.8 = -78.9 kJ/mol